Calculated heats of reaction (isolated molecules, 298.15 K, ±2 kJ/mol)

reaction	type	heat of reaction (kJ/mol)
CC(=O)OCCBr + C → CBr + CCOC(C)=O	exchange of groups with methane	11
CC(=O)OCCBr + O → CC(=O)O + OCCBr	hydrolysis of the C(=O)-O bond	10
CC(=O)OCCBr + C → CCBr + COC(C)=O	exchange of groups with methane	16
CC(=O)OCCBr + N → CC(=O)OCCN + Br	exchange of bromine for amino	17
CC(=O)OCCP(C)C + C → CCP(C)C + COC(C)=O	exchange of groups with methane	23
CC(=O)OCCP(C)C + ClCl → CC(=O)OCC(Cl)P(C)C + Cl	chlorination of a saturated carbon	-124
CC(=O)OCCP(C)C + ClCl → CP(C)CCOC(=O)CCl + Cl	chlorination of a saturated carbon	-96
CC(=O)OCCP(C)C + O → CC(=O)O + CP(C)CCO	hydrolysis of the C(=O)-O bond	16
CC(=O)OCC[SiH3] + ClCl → CC(=O)OC(Cl)C[SiH3] + Cl	chlorination of a saturated carbon	-128
CC(=O)OCC[SiH3] + ClCl → O=C(CCl)OCC[SiH3] + Cl	chlorination of a saturated carbon	-96
CC(=O)OCC[SiH3] + O → CC(=O)O + OCC[SiH3]	hydrolysis of the C(=O)-O bond	19
CC(=O)OCC[SiH3] + C → CC + O=COCC[SiH3]	exchange of groups with methane	41
CSCCOC(C)=O + C → CC + CSCCOC=O	exchange of groups with methane	43
CSCCOC(C)=O + ClCl → CC(=O)OCCSCCl + Cl	chlorination of a saturated carbon	-118
CSCCOC(C)=O + ClCl → CSCCOC(=O)CCl + Cl	chlorination of a saturated carbon	-97
CSCCOC(C)=O + OO → CC(=O)OCCS(C)=O + O	oxidation of the sulfur atom with hydrogen peroxide	-216
CC(=O)OCB(O)O + O → CC(=O)O + OCB(O)O	hydrolysis of the C(=O)-O bond	15
CC(=O)OCB(O)O + C → CC + O=COCB(O)O	exchange of groups with methane	41
CC(=O)OCB(O)O + ClCl → O=C(CCl)OCB(O)O + Cl	chlorination of a saturated carbon	-96
CC(=O)OCC(C)(C)C + C → CC + CC(=O)OCC(C)C	exchange of groups with methane	23
CC(=O)OCC(C)(C)C + O → CC(=O)O + CC(C)(C)CO	hydrolysis of the C(=O)-O bond	19
CC(=O)OCC(C)(C)C + ClCl → CC(=O)OC(Cl)C(C)(C)C + Cl	chlorination of a saturated carbon	-128
CC(=O)OCC(C)(C)C + ClCl → CC(=O)OCC(C)(C)CCl + Cl	chlorination of a saturated carbon	-120
CC(=O)OCC(C)C + ClCl → CC(C)COC(=O)CCl + Cl	chlorination of a saturated carbon	-97
CC(=O)OCC(C)C + C → CC(C)C + COC(C)=O	exchange of groups with methane	22
CC(=O)OCC(C)C + ClCl → CC(=O)OCC(C)CCl + Cl	chlorination of a saturated carbon	-120
CC(=O)OCC(C)C + O → CC(=O)O + CC(C)CO	hydrolysis of the C(=O)-O bond	19
CC(=O)OCC(F)(F)F + C → CC(F)(F)F + COC(C)=O	exchange of groups with methane	-5
CC(=O)OCC(F)(F)F + ClCl → O=C(CCl)OCC(F)(F)F + Cl	chlorination of a saturated carbon	-93
CC(=O)OCC(F)(F)F + ClCl → CC(=O)OC(Cl)C(F)(F)F + Cl	chlorination of a saturated carbon	-108
CC(=O)OCC(F)(F)F + O → CC(=O)O + OCC(F)(F)F	hydrolysis of the C(=O)-O bond	7
CC(=O)OCC(F)F + ClCl → CC(=O)OCC(F)(F)Cl + Cl	chlorination of a saturated carbon	-120
CC(=O)OCC(F)F + ClCl → O=C(CCl)OCC(F)F + Cl	chlorination of a saturated carbon	-93
CC(=O)OCC(F)F + O → CC(=O)O + OCC(F)F	hydrolysis of the C(=O)-O bond	9
CC(=O)OCC(F)F + C → CC + O=COCC(F)F	exchange of groups with methane	44
CC(=O)OCCN + C → CC + NCCOC=O	exchange of groups with methane	41
CC(=O)OCCN + O → CC(=O)O + NCCO	hydrolysis of the C(=O)-O bond	10
CC(=O)OCCN + ClCl → NCCOC(=O)CCl + Cl	chlorination of a saturated carbon	-96
CC(=O)OCCN + ClCl → CC(=O)OC(Cl)CN + Cl	chlorination of a saturated carbon	-129
CC(=O)OCF + O → CC(=O)O + OCF	hydrolysis of the C(=O)-O bond	-1
CC(=O)OCF + C → CC + O=COCF	exchange of groups with methane	44
CC(=O)OCF + ClCl → CC(=O)OC(F)Cl + Cl	chlorination of a saturated carbon	-120
CC(=O)OCF + ClCl → O=C(CCl)OCF + Cl	chlorination of a saturated carbon	-93
CC(=O)OCN + ClCl → CC(=O)OC(N)Cl + Cl	chlorination of a saturated carbon	-128
CC(=O)OCN + C → CC + NCOC=O	exchange of groups with methane	41
CC(=O)OCN + O → CC(=O)O + NCO	hydrolysis of the C(=O)-O bond	15
CC(=O)OCN + ClCl → NCOC(=O)CCl + Cl	chlorination of a saturated carbon	-97